Dissociation curves, calculated (gas phase, molecules kept rigid in the shapes that they have in contact, zero with the same shapes far apart, from a machine-learned potential, ±0.004 eV)

**NCC#CS and S, C···S**

| distance (Å) | interaction energy (eV) |
| --- | --- |
| 3.39 | -0.074 |
| 3.59 | -0.135 |
| 3.79 | -0.149 |
| 3.99 | -0.141 |
| 4.19 | -0.123 |
| 4.49 | -0.093 |
| 4.79 | -0.067 |
| 5.29 | -0.037 |
| 5.79 | -0.020 |
| 6.79 | -0.006 |
| 7.79 | -0.002 |
| 9.79 | 0.000 |

**NC(=S)CO and CC(=O)O, S···H**

| distance (Å) | interaction energy (eV) |
| --- | --- |
| 1.91 | -0.365 |
| 2.11 | -0.572 |
| 2.31 | -0.622 |
| 2.51 | -0.593 |
| 2.71 | -0.530 |
| 3.01 | -0.421 |
| 3.31 | -0.323 |
| 3.81 | -0.203 |
| 4.31 | -0.129 |
| 5.31 | -0.057 |
| 6.31 | -0.028 |
| 8.31 | -0.010 |

**Nc1ccccc1 and N#Cc1ccccc1, N···N**

| distance (Å) | interaction energy (eV) |
| --- | --- |
| 2.79 | -0.195 |
| 2.99 | -0.310 |
| 3.19 | -0.336 |
| 3.39 | -0.321 |
| 3.59 | -0.288 |
| 3.89 | -0.234 |
| 4.19 | -0.184 |
| 4.69 | -0.123 |
| 5.19 | -0.082 |
| 6.19 | -0.039 |
| 7.19 | -0.021 |
| 9.19 | -0.008 |

**[OH-] and CS(C)(=O)=O, O···H**

| distance (Å) | interaction energy (eV) |
| --- | --- |
| 1.46 | -1.234 |
| 1.66 | -1.461 |
| 1.86 | -1.516 |
| 2.06 | -1.480 |
| 2.26 | -1.399 |
| 2.56 | -1.243 |
| 2.86 | -1.080 |
| 3.36 | -0.838 |
| 3.86 | -0.651 |
| 4.86 | -0.414 |
| 5.86 | -0.285 |
| 7.86 | -0.149 |

**CC(C)[C@@H](F)Cl and CC(N)=O, C···O**

| distance (Å) | interaction energy (eV) |
| --- | --- |
| 2.72 | -0.139 |
| 2.92 | -0.285 |
| 3.12 | -0.318 |
| 3.32 | -0.301 |
| 3.52 | -0.265 |
| 3.82 | -0.208 |
| 4.12 | -0.159 |
| 4.62 | -0.102 |
| 5.12 | -0.068 |
| 6.12 | -0.033 |
| 7.12 | -0.019 |
| 9.12 | -0.008 |

**C=C/C=C/O and CC(=O)O, H···O**

| distance (Å) | interaction energy (eV) |
| --- | --- |
| 1.46 | -0.175 |
| 1.66 | -0.414 |
| 1.86 | -0.465 |
| 2.06 | -0.436 |
| 2.26 | -0.378 |
| 2.56 | -0.287 |
| 2.86 | -0.211 |
| 3.36 | -0.125 |
| 3.86 | -0.076 |
| 4.86 | -0.032 |
| 5.86 | -0.015 |
| 7.86 | -0.005 |